Computed conformers (gas phase, atoms numbered as in the SMILES, hydrogens last, ±0.4 kJ/mol):

**C#Cc1c(C(N)=O)c[nH]c1[C@@H](C)[C@H](O)CCO**

| conformer | shape | relative energy (kJ/mol) |
| --- | --- | --- |
| 1 | C3-C4-C5-N6 0°; C4-C5-N6-H19 178°; N9-C10-C11-C12 165°; C10-C11-C13-O14 52°; C11-C13-O14-H28 -94°; hydrogen bond N9-H···O14 2.29 Å; hydrogen bond O14-H···O17 1.92 Å | 0.00 |
| 2 | C3-C4-C5-N6 0°; C4-C5-N6-H19 -178°; N9-C10-C11-C12 -64°; C10-C11-C13-O14 180°; C11-C13-O14-H28 -84°; hydrogen bond O14-H···O17 1.94 Å | 0.57 |
| 3 | C3-C4-C5-N6 1°; C4-C5-N6-H19 180°; N9-C10-C11-C12 179°; C10-C11-C13-O14 65°; C11-C13-O14-H28 168°; hydrogen bond N9-H···O14 2.06 Å; hydrogen bond O14-H···O17 2.17 Å | 2.25 |
| 4 | C3-C4-C5-N6 0°; C4-C5-N6-H19 2°; N9-C10-C11-C12 138°; C10-C11-C13-O14 -180°; C11-C13-O14-H28 166°; hydrogen bond N9-H···O17 2.03 Å | 3.15 |
| 5 | C3-C4-C5-N6 -161°; C4-C5-N6-H19 171°; N9-C10-C11-C12 -83°; C10-C11-C13-O14 -65°; C11-C13-O14-H28 -168°; hydrogen bond N9-H···O14 2.04 Å; hydrogen bond O14-H···O17 1.92 Å | 7.13 |

**C#Cc1c([C@@H](N)OC)ncc(OC(F)(F)F)c1CC**

| conformer | shape | relative energy (kJ/mol) |
| --- | --- | --- |
| 1 | C3-C4-C5-N6 131°; C4-C5-N6-H22 174°; C4-C5-O7-C8 69°; C10-C11-O12-C13 78°; C11-O12-C13-F14 174° | 0.00 |
| 2 | C3-C4-C5-N6 163°; C4-C5-N6-H22 -90°; C4-C5-O7-C8 167°; C10-C11-O12-C13 79°; C11-O12-C13-F14 -66° | 0.79 |
| 3 | C3-C4-C5-N6 133°; C4-C5-N6-H22 54°; C4-C5-O7-C8 70°; C10-C11-O12-C13 22°; C11-O12-C13-F14 170° | 3.19 |
| 4 | C3-C4-C5-N6 -64°; C4-C5-N6-H22 68°; C4-C5-O7-C8 66°; C10-C11-O12-C13 75°; C11-O12-C13-F14 54° | 4.92 |
| 5 | C3-C4-C5-N6 153°; C4-C5-N6-H22 45°; C4-C5-O7-C8 -60°; C10-C11-O12-C13 9°; C11-O12-C13-F14 176° | 5.19 |

**C#Cc1c([C@@](O)(F)CS(=O)(=O)[C@@H]2CS2)ncn1P(C)C**

| conformer | shape | relative energy (kJ/mol) |
| --- | --- | --- |
| 1 | C3-C4-C5-O6 -50°; C4-C5-O6-H22 -170°; C4-C5-C8-S9 -176°; C5-C8-S9-O10 -170°; C8-S9-C12-C13 139°; hydrogen bond O6-H···O11 1.89 Å | 0.00 |
| 2 | C3-C4-C5-O6 166°; C4-C5-O6-H22 22°; C4-C5-C8-S9 65°; C5-C8-S9-O10 -42°; C8-S9-C12-C13 138°; hydrogen bond O6-H···N15 2.03 Å | 3.43 |
| 3 | C3-C4-C5-O6 174°; C4-C5-O6-H22 19°; C4-C5-C8-S9 56°; C5-C8-S9-O10 -53°; C8-S9-C12-C13 -96°; hydrogen bond O6-H···N15 2.05 Å | 5.20 |
| 4 | C3-C4-C5-O6 -16°; C4-C5-O6-H22 40°; C4-C5-C8-S9 71°; C5-C8-S9-O10 -39°; C8-S9-C12-C13 137° | 8.41 |
| 5 | C3-C4-C5-O6 175°; C4-C5-O6-H22 20°; C4-C5-C8-S9 -167°; C5-C8-S9-O10 -177°; C8-S9-C12-C13 137°; hydrogen bond O6-H···N15 2.05 Å | 8.75 |